**Computed conformers of CP(C)/C(O)=C\C(=O)CCCl (gas phase, atoms numbered as in the SMILES, hydrogens last, from a machine-learned potential, ±0.4 kJ/mol)**

{"conformer": "1", "shape": "C1-P2-C4-O5 107°; P2-C4-O5-H18 -8°; C4-C6-C7-O8 7°; C6-C7-C9-C10 -151°; C7-C9-C10-Cl11 71°", "energy_above_the_lowest_kj_per_mol": 0.00}
{"conformer": "2", "shape": "C1-P2-C4-O5 -126°; P2-C4-O5-H18 0°; C4-C6-C7-O8 -3°; C6-C7-C9-C10 177°; C7-C9-C10-Cl11 179°", "energy_above_the_lowest_kj_per_mol": 7.30}
{"conformer": "3", "shape": "C1-P2-C4-O5 131°; P2-C4-O5-H18 -2°; C4-C6-C7-O8 -8°; C6-C7-C9-C10 -157°; C7-C9-C10-Cl11 72°", "energy_above_the_lowest_kj_per_mol": 8.37}
{"conformer": "4", "shape": "C1-P2-C4-O5 -114°; P2-C4-O5-H18 -5°; C4-C6-C7-O8 -21°; C6-C7-C9-C10 -59°; C7-C9-C10-Cl11 -60°", "energy_above_the_lowest_kj_per_mol": 12.25}
{"conformer": "5", "shape": "C1-P2-C4-O5 -47°; P2-C4-O5-H18 180°; C4-C6-C7-O8 -164°; C6-C7-C9-C10 157°; C7-C9-C10-Cl11 -73°", "energy_above_the_lowest_kj_per_mol": 13.43}